## Calculated heats of reaction (gas phase, 298.15 K, ±0.8 kcal/mol)

| reaction | reaction enthalpy (kcal/mol) | Gibbs energy of reaction (kcal/mol) |
| --- | --- | --- |
| CC(C)(C)c1cc(-c2ccnc([N+](=O)[O-])c2)n[nH]1 + water, O = CC(C)(C)c1cc(-c2ccncc2)n[nH]1 + nitric acid, O[N+](=O)[O-] | 29.9 | 28.4 |
| CC(C)(C)c1cc(-c2ccncc2Cl)n[nH]1 + hydrogen chloride, Cl = CC(C)(C)c1cc(-c2ccncc2)n[nH]1 + chlorine, ClCl | 27.0 | 26.2 |
| CC(C)(CCl)c1cc(-c2ccncc2)n[nH]1 + hydrogen chloride, Cl = CC(C)(C)c1cc(-c2ccncc2)n[nH]1 + chlorine, ClCl | 28.6 | 27.7 |
| CC(C)(C)c1[nH]nc(-c2ccncc2)c1Cl + hydrogen chloride, Cl = CC(C)(C)c1cc(-c2ccncc2)n[nH]1 + chlorine, ClCl | 25.2 | 24.3 |
| ethane, CC + CC(C)c1cc(-c2ccncc2)n[nH]1 = CC(C)(C)c1cc(-c2ccncc2)n[nH]1 + methane, C | -5.2 | -3.6 |
| CC(C)(C)c1cc(-c2ccncc2[N+](=O)[O-])n[nH]1 + water, O = CC(C)(C)c1cc(-c2ccncc2)n[nH]1 + nitric acid, O[N+](=O)[O-] | 24.5 | 22.9 |
| C#CC1CC1S(=O)(=O)CCl + hydrogen chloride, Cl = C#CC1CC1S(C)(=O)=O + chlorine, ClCl | 22.7 | 22.0 |
| C#CCC(C)S(C)(=O)=O = C#CC1CC1S(C)(=O)=O + hydrogen, [H][H] | 35.8 | 27.9 |
| C#CC1C(Cl)C1S(C)(=O)=O + hydrogen chloride, Cl = C#CC1CC1S(C)(=O)=O + chlorine, ClCl | 24.7 | 24.2 |
| acetylene, C#C + CC1CC1S(C)(=O)=O = C#CC1CC1S(C)(=O)=O + methane, C | -5.8 | -5.8 |
| C=CC1CC1S(C)(=O)=O = C#CC1CC1S(C)(=O)=O + hydrogen, [H][H] | 40.8 | 32.0 |
| C#CCCCS(C)(=O)=O = C#CC1CC1S(C)(=O)=O + hydrogen, [H][H] | 34.6 | 26.9 |
| ClC1(c2cnc(Cc3ccccc3)nc2)CC1 + hydrogen chloride, Cl = c1ccc(Cc2ncc(C3CC3)cn2)cc1 + chlorine, ClCl | 27.8 | 27.0 |
| O=[N+]([O-])c1cccc(Cc2ncc(C3CC3)cn2)c1 + water, O = c1ccc(Cc2ncc(C3CC3)cn2)cc1 + nitric acid, O[N+](=O)[O-] | 30.5 | 28.9 |
| CC(C)c1cnc(Cc2ccccc2)nc1 = c1ccc(Cc2ncc(C3CC3)cn2)cc1 + hydrogen, [H][H] | 36.9 | 28.9 |
| O=[N+]([O-])c1ccc(Cc2ncc(C3CC3)cn2)cc1 + water, O = c1ccc(Cc2ncc(C3CC3)cn2)cc1 + nitric acid, O[N+](=O)[O-] | 30.8 | 29.4 |
| CCCc1cnc(Cc2ccccc2)nc1 = c1ccc(Cc2ncc(C3CC3)cn2)cc1 + hydrogen, [H][H] | 36.0 | 28.2 |
| toluene, Cc1ccccc1 + Cc1ncc(C2CC2)cn1 = c1ccc(Cc2ncc(C3CC3)cn2)cc1 + methane, C | -2.5 | 1.4 |
| Clc1ccccc1Cc1ncc(C2CC2)cn1 + hydrogen chloride, Cl = c1ccc(Cc2ncc(C3CC3)cn2)cc1 + chlorine, ClCl | 28.8 | 27.9 |
| ClC1CC1c1cnc(Cc2ccccc2)nc1 + hydrogen chloride, Cl = c1ccc(Cc2ncc(C3CC3)cn2)cc1 + chlorine, ClCl | 27.1 | 26.5 |
| FC1CCN(F)CC1Cl + hydrogen chloride, Cl = FC1CCN(F)CC1 + chlorine, ClCl | 28.1 | 27.5 |
| FN1CCC(F)(Cl)CC1 + hydrogen chloride, Cl = FC1CCN(F)CC1 + chlorine, ClCl | 32.3 | 31.4 |
| CSc1cccc(S(C)(=O)=O)c1C1CC1Cl + hydrogen chloride, Cl = CSc1cccc(S(C)(=O)=O)c1C1CC1 + chlorine, ClCl | 27.3 | 26.8 |
| CSc1ccc(Cl)c(S(C)(=O)=O)c1C1CC1 + hydrogen chloride, Cl = CSc1cccc(S(C)(=O)=O)c1C1CC1 + chlorine, ClCl | 20.9 | 20.4 |
| CSc1ccc([N+](=O)[O-])c(S(C)(=O)=O)c1C1CC1 + water, O = CSc1cccc(S(C)(=O)=O)c1C1CC1 + nitric acid, O[N+](=O)[O-] | 20.1 | 18.5 |
| CSc1cccc(S(C)(=O)=O)c1C(C)C = CSc1cccc(S(C)(=O)=O)c1C1CC1 + hydrogen, [H][H] | 34.5 | 26.9 |
| CCCc1c(SC)cccc1S(C)(=O)=O = CSc1cccc(S(C)(=O)=O)c1C1CC1 + hydrogen, [H][H] | 37.8 | 30.6 |
| CSc1c(Cl)ccc(S(C)(=O)=O)c1C1CC1 + hydrogen chloride, Cl = CSc1cccc(S(C)(=O)=O)c1C1CC1 + chlorine, ClCl | 25.0 | 24.9 |
| CS(=O)c1cccc(S(C)(=O)=O)c1C1CC1 + water, O = CSc1cccc(S(C)(=O)=O)c1C1CC1 + hydrogen peroxide, OO | 50.5 | 49.1 |
| CS(=O)(=O)c1cccc(SCCl)c1C1CC1 + hydrogen chloride, Cl = CSc1cccc(S(C)(=O)=O)c1C1CC1 + chlorine, ClCl | 25.4 | 24.8 |
| Cc1ccc(C(N)=O)s1 + fluoroform, FC(F)F = NC(=O)c1ccc(C(F)(F)F)s1 + methane, C | -2.0 | 0.2 |
| NC(=O)c1cc(Cl)c(C(F)(F)F)s1 + hydrogen chloride, Cl = NC(=O)c1ccc(C(F)(F)F)s1 + chlorine, ClCl | 25.6 | 25.0 |
| NC(=O)c1cc([N+](=O)[O-])c(C(F)(F)F)s1 + water, O = NC(=O)c1ccc(C(F)(F)F)s1 + nitric acid, O[N+](=O)[O-] | 22.6 | 20.8 |
| ammonia, N + O=C(O)c1ccc(C(F)(F)F)s1 = NC(=O)c1ccc(C(F)(F)F)s1 + water, O | -0.7 | -1.1 |
| NC(=O)c1sc(C(F)(F)F)cc1Cl + hydrogen chloride, Cl = NC(=O)c1ccc(C(F)(F)F)s1 + chlorine, ClCl | 27.5 | 26.7 |
| Cc1ccc(C(F)(F)F)s1 + formamide, NC=O = NC(=O)c1ccc(C(F)(F)F)s1 + methane, C | -6.8 | -4.0 |
| NC(=O)c1sc(C(F)(F)F)cc1[N+](=O)[O-] + water, O = NC(=O)c1ccc(C(F)(F)F)s1 + nitric acid, O[N+](=O)[O-] | 24.9 | 22.8 |